Effects of one substituent (calculated, gas phase, 298.15 K, machine-learned potential, ±0.5 kcal/mol)

Bond dissociation enthalpy

substituent,molecule,product,bond dissociation enthalpy (kcal/mol)
ethyl,C=Cc1cccc(C(=O)OCCC)c1,C=Cc1[c]ccc(C(=O)OCCC)c1 + [H],112.3
formyl,C=Cc1cccc(C(=O)OCC=O)c1,C=Cc1[c]ccc(C(=O)OCC=O)c1 + [H],112.3
methoxycarbonyl,C=Cc1cccc(C(=O)OCC(=O)OC)c1,C=Cc1[c]ccc(C(=O)OCC(=O)OC)c1 + [H],112.3
acetoxy,C=Cc1cccc(C(=O)OCOC(C)=O)c1,C=Cc1[c]ccc(C(=O)OCOC(C)=O)c1 + [H],112.3
acetamido,C=Cc1cccc(C(=O)OCNC(C)=O)c1,C=Cc1[c]ccc(C(=O)OCNC(C)=O)c1 + [H],113.1
methylthio,C=Cc1cccc(C(=O)OCSC)c1,C=Cc1[c]ccc(C(=O)OCSC)c1 + [H],112.3
aminomethyl,C=Cc1cccc(C(=O)OCCN)c1,C=Cc1[c]ccc(C(=O)OCCN)c1 + [H],113.0
cyclopropyl,C=Cc1cccc(C(=O)OCC2CC2)c1,C=Cc1[c]ccc(C(=O)OCC2CC2)c1 + [H],112.2
hydroxymethyl,C=Cc1cccc(C(=O)OCCO)c1,C=Cc1[c]ccc(C(=O)OCCO)c1 + [H],112.3
bromo,C=Cc1cccc(C(=O)OCBr)c1,C=Cc1[c]ccc(C(=O)OCBr)c1 + [H],113.1
amino,C=Cc1cccc(C(=O)OCN)c1,C=Cc1[c]ccc(C(=O)OCN)c1 + [H],112.3
isopropyl,C=Cc1cccc(C(=O)OCC(C)C)c1,C=Cc1[c]ccc(C(=O)OCC(C)C)c1 + [H],112.3
nitro,C=Cc1cccc(C(=O)OC[N+](=O)[O-])c1,C=Cc1[c]ccc(C(=O)OC[N+](=O)[O-])c1 + [H],113.2
carbamoyl,C=Cc1cccc(C(=O)OCC(N)=O)c1,C=Cc1[c]ccc(C(=O)OCC(N)=O)c1 + [H],113.2
vinyl,C=CCOC(=O)c1cccc(C=C)c1,C=CCOC(=O)c1cc[c]c(C=C)c1 + [H],112.3
cyano,C=Cc1cccc(C(=O)OCC#N)c1,C=Cc1[c]ccc(C(=O)OCC#N)c1 + [H],112.4
acetyl,C=Cc1cccc(C(=O)OCC(C)=O)c1,C=Cc1[c]ccc(C(=O)OCC(C)=O)c1 + [H],112.3
dimethylamino,C=Cc1cccc(C(=O)OCN(C)C)c1,C=Cc1[c]ccc(C(=O)OCN(C)C)c1 + [H],113.0
methylsulfonyl,C=Cc1cccc(C(=O)OCS(C)(=O)=O)c1,C=Cc1[c]ccc(C(=O)OCS(C)(=O)=O)c1 + [H],113.2
carboxy,C=Cc1cccc(C(=O)OCC(=O)O)c1,C=Cc1[c]ccc(C(=O)OCC(=O)O)c1 + [H],112.3
trifluoromethyl,C=Cc1cccc(C(=O)OCC(F)(F)F)c1,C=Cc1[c]ccc(C(=O)OCC(F)(F)F)c1 + [H],113.1
methoxy,C=Cc1cccc(C(=O)OCOC)c1,C=Cc1[c]ccc(C(=O)OCOC)c1 + [H],112.5
chloro,C=Cc1cccc(C(=O)OCCl)c1,C=Cc1[c]ccc(C(=O)OCCl)c1 + [H],113.1
fluoro,C=Cc1cccc(C(=O)OCF)c1,C=Cc1[c]ccc(C(=O)OCF)c1 + [H],112.3
tert-butyl,C=Cc1cccc(C(=O)OCC(C)(C)C)c1,C=Cc1[c]ccc(C(=O)OCC(C)(C)C)c1 + [H],113.0
phenyl,C=Cc1cccc(C(=O)OCc2ccccc2)c1,C=Cc1[c]ccc(C(=O)OCc2ccccc2)c1 + [H],112.2
mercapto,C=Cc1cccc(C(=O)OCS)c1,C=Cc1[c]ccc(C(=O)OCS)c1 + [H],112.3
methyl,C=Cc1cccc(C(=O)OCC)c1,C=Cc1[c]ccc(C(=O)OCC)c1 + [H],112.3
H,C=Cc1cccc(C(=O)OC)c1,C=Cc1[c]ccc(C(=O)OC)c1 + [H],112.3
ethynyl,C#CCOC(=O)c1cccc(C=C)c1,C#CCOC(=O)c1cc[c]c(C=C)c1 + [H],113.0
hydroxy,C=Cc1cccc(C(=O)OCO)c1,C=Cc1[c]ccc(C(=O)OCO)c1 + [H],112.3

substituent,molecule,product,bond dissociation enthalpy (kcal/mol)
ethynyl,C#CCSCC=O,C#C[CH2] + O=CC[S],62.7
hydroxy,O=CCSCO,O=CC[S] + [CH2]O,73.4
bromo,O=CCSCBr,O=CC[S] + [CH2]Br,73.7
H,CSCC=O,[CH3] + O=CC[S],75.1
cyclopropyl,O=CCSCC1CC1,O=CC[S] + [CH2]C1CC1,73.6
tert-butyl,CC(C)(C)CSCC=O,[CH2]C(C)(C)C + O=CC[S],75.9
vinyl,C=CCSCC=O,[CH2]C=C + O=CC[S],62.2
acetamido,CC(=O)NCSCC=O,[CH2]NC(C)=O + O=CC[S],69.7
methyl,CCSCC=O,[CH2]C + O=CC[S],74.9
acetyl,CC(=O)CSCC=O,[CH2]C(C)=O + O=CC[S],69.0
isopropyl,CC(C)CSCC=O,[CH2]C(C)C + O=CC[S],75.8
formyl,O=CCSCC=O,[CH2]C=O + O=CC[S],67.0
chloro,O=CCSCCl,O=CC[S] + [CH2]Cl,72.2
fluoro,O=CCSCF,O=CC[S] + [CH2]F,76.0
amino,NCSCC=O,[CH2]N + O=CC[S],70.2
aminomethyl,NCCSCC=O,[CH2]CN + O=CC[S],75.3
chloromethyl,O=CCSCCCl,O=CC[S] + [CH2]CCl,74.2
4-cyanophenyl,N#Cc1ccc(CSCC=O)cc1,[CH2]c1ccc(C#N)cc1 + O=CC[S],63.9
methylthio,CSCSCC=O,[CH2]SC + O=CC[S],67.2
cyano,N#CCSCC=O,[CH2]C#N + O=CC[S],65.5
4-aminophenyl,Nc1ccc(CSCC=O)cc1,[CH2]c1ccc(N)cc1 + O=CC[S],64.2
carboxy,O=CCSCC(=O)O,O=CC[S] + [CH2]C(=O)O,69.6
ethyl,CCCSCC=O,[CH2]CC + O=CC[S],75.4
dimethylamino,CN(C)CSCC=O,[CH2]N(C)C + O=CC[S],68.4
benzyl,O=CCSCCc1ccccc1,O=CC[S] + [CH2]Cc1ccccc1,76.4
methoxy,COCSCC=O,[CH2]OC + O=CC[S],72.9
nitro,O=CCSC[N+](=O)[O-],O=CC[S] + [CH2][N+](=O)[O-],72.7
trifluoromethyl,O=CCSCC(F)(F)F,O=CC[S] + [CH2]C(F)(F)F,75.5
mercapto,O=CCSCS,O=CC[S] + [CH2]S,68.9
2-hydroxyethyl,O=CCSCCCO,O=CC[S] + [CH2]CCO,76.9
hydroxymethyl,O=CCSCCO,O=CC[S] + [CH2]CO,76.8
carbamoyl,NC(=O)CSCC=O,[CH2]C(N)=O + O=CC[S],72.8
phenyl,O=CCSCc1ccccc1,O=CC[S] + [CH2]c1ccccc1,64.7
acetoxy,CC(=O)OCSCC=O,[CH2]OC(C)=O + O=CC[S],73.7
methylsulfonyl,CS(=O)(=O)CSCC=O,[CH2]S(C)(=O)=O + O=CC[S],77.4
methoxycarbonyl,COC(=O)CSCC=O,[CH2]C(=O)OC + O=CC[S],69.9

Cleavage of the disulfide with hydrogen with [H][H]

substituent,molecule,product,reaction enthalpy (kcal/mol)
bromo,CC#CCSSCBr,CC#CCS + SCBr,-3.2
nitro,CC#CCSSC[N+](=O)[O-],CC#CCS + O=[N+]([O-])CS,-2.7
H,CC#CCSSC,CC#CCS + CS,-3.7
methyl,CC#CCSSCC,CC#CCS + CCS,-3.2
4-chlorophenyl,CC#CCSSCc1ccc(Cl)cc1,CC#CCS + SCc1ccc(Cl)cc1,-1.5
methylsulfonyl,CC#CCSSCS(C)(=O)=O,CC#CCS + CS(=O)(=O)CS,-3.6